Electron affinities of radicals (computed, isolated molecules, 298.15 K, ±0.5 kcal/mol):

radical                    anion                       electron affinity (kcal/mol)
CP(C)C([O])(C#N)CB(O)O     CP(C)C([O-])(C#N)CB(O)O     77.5
CP(C)C(O)(C#N)CB([O])O     CP(C)C(O)(C#N)CB([O-])O     94.0
CP(C)C([O])(C#N)Cc1ccncc1  CP(C)C([O-])(C#N)Cc1ccncc1  70.7
CP(C)CC([O])(O)C#N         CP(C)CC([O-])(O)C#N         82.0